Conformers of C#C[C@H](CCCO)CN(C)C (computed, isolated molecules, atoms numbered as in the SMILES, hydrogens last, from a machine-learned potential, ±0.1 kcal/mol)

conformer,shape,energy above the lowest (kcal/mol)
1,C2-C3-C4-C5 62°; C3-C4-C5-C6 180°; C4-C5-C6-O7 -62°; C5-C6-O7-H20 -179°; C2-C3-C8-N9 -56°,0.00
2,C2-C3-C4-C5 52°; C3-C4-C5-C6 63°; C4-C5-C6-O7 -66°; C5-C6-O7-H20 -43°; C2-C3-C8-N9 -56°,0.03
3,C2-C3-C4-C5 63°; C3-C4-C5-C6 -177°; C4-C5-C6-O7 -64°; C5-C6-O7-H20 71°; C2-C3-C8-N9 -56°,0.54
4,C2-C3-C4-C5 60°; C3-C4-C5-C6 177°; C4-C5-C6-O7 62°; C5-C6-O7-H20 180°; C2-C3-C8-N9 -58°,0.56
5,C2-C3-C4-C5 174°; C3-C4-C5-C6 -178°; C4-C5-C6-O7 65°; C5-C6-O7-H20 -68°; C2-C3-C8-N9 84°,0.69